A relaxed molecule: calculated positions (pm); atoms in no particular order

C1: at (-78.1, 134.0, -52.7)
H2: at (150.4, -189.3, 328.3)
H3: at (230.8, -32.2, 330.2)
C4: at (-29.9, 3.2, -47.0)
H5: at (-197.0, 267.1, -172.6)
C6: at (-134.5, -41.9, -243.0)
H7: at (295.0, -163.4, 230.8)
C8: at (120.6, -73.7, 155.5)
N9: at (-185.7, 80.2, -258.6)
H10: at (-157.6, -113.8, -320.4)
C11: at (51.9, -40.0, 62.2)
C12: at (-156.3, 167.5, -161.8)
H13: at (-54.9, 205.1, 24.9)
N14: at (-58.4, -86.0, -143.1)
C15: at (203.7, -116.7, 267.2)

SMILES: CC#Cc1ccncn1